**Computed conformers of C1CC[C@@]23CCCC[C@@H]2NCN[C@H]3NC1 (isolated molecules, atoms numbered as in the SMILES, hydrogens last, machine-learned potential, ±0.004 eV)**

conformer: shape, ΔE (eV)
- 1: C3 on C4 axial; C13 on C4 equatorial; N10 on C9 axial; C3 on C4 equatorial; C5 on C4 axial; C8 on C9 equatorial; N14 on C13 axial, 0.000
- 2: differs in other angles, 0.125
- 3: differs in other angles, 0.238
- 4: differs in other angles, 0.267